Calculated enthalpies of isomers (isolated molecules, 298.15 K, machine-learned potential, ±1.3 kJ/mol):

C9H16N4O2S2

isomer: enthalpy above the lowest of these (kJ/mol)
CS(=O)(=O)[C@H]1CCNC[C@@H]1CNc1csnn1: 0
CS(=O)(=O)[C@H]1CCNC[C@H]1CNc1csnn1: 4

C18H26N2O2

O=C(N[C@H]1CCC[C@H]2NC[C@@H]3CCCC[C@H]3[C@H]21)c1ccoc1: 0
O=C(N[C@H]1CCC[C@H]2NC[C@@H]3CCCC[C@@H]3[C@H]21)c1ccoc1: 12
O=C(N[C@H]1CCC[C@H]2NC[C@H]3CCCC[C@H]3[C@H]21)c1ccoc1: 15
O=C(N[C@H]1CCC[C@H]2NC[C@H]3CCCC[C@@H]3[C@@H]21)c1ccoc1: 16

C3HClFNS

Fc1csc(Cl)n1: 0
Fc1nc(Cl)cs1: 2
Fc1ncsc1Cl: 15

C13H16F4N2O2

Nc1cc([C@H](OCO)[C@@H]2CNC[C@H]2F)cc(C(F)(F)F)c1: 0
Nc1cc([C@H](OCO)[C@H]2CNC[C@H]2F)cc(C(F)(F)F)c1: 4
Nc1cc([C@H](OCO)[C@H]2CNC[C@@H]2F)cc(C(F)(F)F)c1: 5
Nc1cc([C@H](OCO)[C@@H]2CNC[C@@H]2F)cc(C(F)(F)F)c1: 6